Electron affinities of radicals (calculated, gas phase, 298.15 K, from a machine-learned potential, ±2 kJ/mol):

| radical | anion | electron affinity (kJ/mol) |
| --- | --- | --- |
| CC(=O)OCCC(C[NH])CC(C)C | CC(=O)OCCC(C[NH-])CC(C)C | 104 |
| [CH2]C(=O)OCCC(CN)CC(C)C | [CH2-]C(=O)OCCC(CN)CC(C)C | 191 |
| CC([CH]S(C)(=O)=O)C1CC1 | CC([CH-]S(C)(=O)=O)C1CC1 | 193 |
| [O]CCC(Cl)CCB(O)O | [O-]CCC(Cl)CCB(O)O | 208 |
| [CH2]S(=O)(=O)CC(C)C1CC1 | [CH2-]S(=O)(=O)CC(C)C1CC1 | 217 |
| [O]B(O)CCC(Cl)CCO | [O-]B(O)CCC(Cl)CCO | 315 |